Calculated conformers (gas phase, atoms numbered as in the SMILES, hydrogens last, ±0.1 kcal/mol)

**CC(C)C/C=C/[N+](=O)[O-]**

conformer	shape	ΔE (kcal/mol)
1	C1-C2-C4-C5 -174°; C2-C4-C5-C6 -120°; C5-C6-N7-O8 0°	0.00
2	C1-C2-C4-C5 -62°; C2-C4-C5-C6 -116°; C5-C6-N7-O8 -180°	0.63
3	C1-C2-C4-C5 168°; C2-C4-C5-C6 -11°; C5-C6-N7-O8 -2°	1.07
4	C1-C2-C4-C5 -64°; C2-C4-C5-C6 -1°; C5-C6-N7-O8 0°	3.49

**CC(C)C/C=C\[N+](=O)[O-]**

conformer	shape	ΔE (kcal/mol)
1	C1-C2-C4-C5 -61°; C2-C4-C5-C6 -92°; C5-C6-N7-O8 -160°	0.00
2	C1-C2-C4-C5 172°; C2-C4-C5-C6 112°; C5-C6-N7-O8 159°	0.11
3	C1-C2-C4-C5 -58°; C2-C4-C5-C6 -107°; C5-C6-N7-O8 14°	0.75
4	C1-C2-C4-C5 -63°; C2-C4-C5-C6 128°; C5-C6-N7-O8 -159°	1.26

**CC(C)C/C=C\[Si](C)(C)C**

conformer	shape	ΔE (kcal/mol)
1	C1-C2-C4-C5 65°; C2-C4-C5-C6 -125°; C5-C6-Si7-C8 -180°	0.00
2	C1-C2-C4-C5 174°; C2-C4-C5-C6 -105°; C5-C6-Si7-C8 54°	0.31
3	C1-C2-C4-C5 -62°; C2-C4-C5-C6 -124°; C5-C6-Si7-C8 -61°	1.02
4	C1-C2-C4-C5 61°; C2-C4-C5-C6 85°; C5-C6-Si7-C8 -102°	1.10

**CC(C)C/C=C/c1ccc(C#N)cc1**

conformer	shape	ΔE (kcal/mol)
1	C1-C2-C4-C5 -173°; C2-C4-C5-C6 -119°; C5-C6-C7-C8 12°	0.00
2	C1-C2-C4-C5 -175°; C2-C4-C5-C6 113°; C5-C6-C7-C8 13°	0.46
3	C1-C2-C4-C5 64°; C2-C4-C5-C6 -113°; C5-C6-C7-C8 -8°	0.67
4	C1-C2-C4-C5 -168°; C2-C4-C5-C6 11°; C5-C6-C7-C8 -167°	1.36
5	C1-C2-C4-C5 65°; C2-C4-C5-C6 -1°; C5-C6-C7-C8 -19°	4.19

**CC(C)C/C=C\c1ccc(C#N)cc1**

conformer	shape	ΔE (kcal/mol)
1	C1-C2-C4-C5 -173°; C2-C4-C5-C6 -134°; C5-C6-C7-C8 -40°	0.00
2	C1-C2-C4-C5 -175°; C2-C4-C5-C6 107°; C5-C6-C7-C8 142°	0.24
3	C1-C2-C4-C5 168°; C2-C4-C5-C6 -137°; C5-C6-C7-C8 -39°	0.76
4	C1-C2-C4-C5 172°; C2-C4-C5-C6 -131°; C5-C6-C7-C8 -42°	0.82
5	C1-C2-C4-C5 176°; C2-C4-C5-C6 -103°; C5-C6-C7-C8 -86°	1.95

**CC(C)C/C=C/c1ccc([N+](=O)[O-])cc1**

conformer	shape	ΔE (kcal/mol)
1	C1-C2-C4-C5 -172°; C2-C4-C5-C6 -119°; C5-C6-C7-C8 -165°; C9-C10-N11-O12 0°	0.00
2	C1-C2-C4-C5 63°; C2-C4-C5-C6 -120°; C5-C6-C7-C8 -9°; C9-C10-N11-O12 -178°	0.01
3	C1-C2-C4-C5 177°; C2-C4-C5-C6 -112°; C5-C6-C7-C8 12°; C9-C10-N11-O12 180°	0.45
4	C1-C2-C4-C5 -62°; C2-C4-C5-C6 -115°; C5-C6-C7-C8 -177°; C9-C10-N11-O12 0°	0.66
5	C1-C2-C4-C5 -168°; C2-C4-C5-C6 11°; C5-C6-C7-C8 -5°; C9-C10-N11-O12 180°	1.34